Proton affinities (computed, isolated molecules, 298.15 K, ±0.4 kcal/mol)

**CC(F)C1CO1**

ion formed: atom, proton affinity (kcal/mol)
CC(F)C1C[OH+]1: O, 189.9

**CC(F)CC#N**

CC(F)CC#[NH+]: N, 187.7